Calculated conformers (gas phase, atoms numbered as in the SMILES, hydrogens last, machine-learned potential, ±0.4 kJ/mol)

**CN(C)c1c(OC[C@]23CCCCC[C@H]2CC3)ccnc1Cl**

| conformer | shape | ΔE (kJ/mol) |
| --- | --- | --- |
| 1 | C1-N2-C4-C5 -78°; C4-C5-O6-C7 -175°; C5-O6-C7-C8 175°; O6-C7-C8-C9 69° | 0.00 |
| 2 | C1-N2-C4-C5 -46°; C4-C5-O6-C7 -178°; C5-O6-C7-C8 180°; O6-C7-C8-C9 -60° | 2.77 |
| 3 | C1-N2-C4-C5 44°; C4-C5-O6-C7 178°; C5-O6-C7-C8 180°; O6-C7-C8-C9 178° | 3.26 |
| 4 | C1-N2-C4-C5 -108°; C4-C5-O6-C7 -177°; C5-O6-C7-C8 177°; O6-C7-C8-C9 63° | 5.54 |
| 5 | C1-N2-C4-C5 -43°; C4-C5-O6-C7 -167°; C5-O6-C7-C8 97°; O6-C7-C8-C9 61° | 6.20 |

**CN(C)c1c(OC[C@]23CCCCC[C@@H]2CC3)ccnc1Cl**

| conformer | shape | ΔE (kJ/mol) |
| --- | --- | --- |
| 1 | C1-N2-C4-C5 91°; C4-C5-O6-C7 -178°; C5-O6-C7-C8 179°; O6-C7-C8-C9 -62° | 0.00 |
| 2 | C1-N2-C4-C5 -77°; C4-C5-O6-C7 -176°; C5-O6-C7-C8 176°; O6-C7-C8-C9 -61° | 5.57 |
| 3 | C1-N2-C4-C5 -121°; C4-C5-O6-C7 -178°; C5-O6-C7-C8 -177°; O6-C7-C8-C9 55° | 9.06 |
| 4 | C1-N2-C4-C5 81°; C4-C5-O6-C7 175°; C5-O6-C7-C8 -175°; O6-C7-C8-C9 -180° | 10.84 |
| 5 | C1-N2-C4-C5 101°; C4-C5-O6-C7 -179°; C5-O6-C7-C8 178°; O6-C7-C8-C9 -66° | 12.51 |

**CN(C)c1c(S(=O)(=O)NCc2ncns2)nnc2c1CCCC2**

| conformer | shape | ΔE (kJ/mol) |
| --- | --- | --- |
| 1 | C1-N2-C4-C5 -35°; C4-C5-S6-O7 -34°; C5-S6-N9-C10 78°; S6-N9-C10-C11 -82°; N9-C10-C11-N12 -76° | 0.00 |
| 2 | C1-N2-C4-C5 36°; C4-C5-S6-O7 42°; C5-S6-N9-C10 -66°; S6-N9-C10-C11 -176°; N9-C10-C11-N12 -33° | 9.89 |
| 3 | C1-N2-C4-C5 -92°; C4-C5-S6-O7 -67°; C5-S6-N9-C10 70°; S6-N9-C10-C11 -135°; N9-C10-C11-N12 -119° | 15.30 |
| 4 | C1-N2-C4-C5 -35°; C4-C5-S6-O7 -44°; C5-S6-N9-C10 65°; S6-N9-C10-C11 -115°; N9-C10-C11-N12 -39° | 19.53 |

**CN(C)c1c(S(N)(=O)=O)[nH]c(Br)c1Cl**

| conformer | shape | ΔE (kJ/mol) |
| --- | --- | --- |
| 1 | C1-N2-C4-C5 -136°; C4-C5-S6-N7 52°; C5-S6-N7-H21 68° | 0.00 |
| 2 | C1-N2-C4-C5 128°; C4-C5-S6-N7 -63°; C5-S6-N7-H21 -123° | 8.43 |
| 3 | C1-N2-C4-C5 -110°; C4-C5-S6-N7 -80°; C5-S6-N7-H21 -104° | 8.50 |
| 4 | C1-N2-C4-C5 -25°; C4-C5-S6-N7 -55°; C5-S6-N7-H21 -86° | 10.24 |
| 5 | C1-N2-C4-C5 113°; C4-C5-S6-N7 -164°; C5-S6-N7-H21 -132° | 15.66 |